Torsional profiles, computed (isolated molecules, the rest relaxed at each angle, atoms numbered as in the SMILES, hydrogens last, machine-learned potential, ±0.1 kcal/mol):

CC[C@@H]([SiH3])C#N:

C1-C2-C3-Si4 angle (degrees): torsional energy (kcal/mol)
0: 4.9
60: 1.0
120: 3.0
180: 0.0
240: 3.7
300: 0.6

CO[C@@H](C)O:

C1-O2-C3-C4 angle (degrees): torsional energy (kcal/mol)
0: 7.4
60: 3.8
120: 3.5
180: 0.1
240: 6.5
300: 4.0

CC/C=C/C[SiH3]:

C1-C2-C3-C4 angle (degrees): torsional energy (kcal/mol)
0: 0.2
60: 2.1
120: 0.0
180: 2.2
240: 0.0
300: 2.1

O=CC(=O)c1ccco1:

O1-C2-C3-O4 angle (degrees): torsional energy (kcal/mol)
0: 4.8
60: 5.8
120: 2.6
180: 0.0
240: 2.6
300: 5.8

N=C/C=C/C1CC1:

N1-C2-C3-C4 angle (degrees): torsional energy (kcal/mol)
0: 3.2
60: 4.0
120: 4.9
180: 0.0
240: 4.9
300: 4.0